Reaction enthalpies from bond strengths, calculated (isolated molecules, 298.15 K, bond dissociation enthalpies in kcal/mol, ±0.5 kcal/mol)

NC(=O)Cc1ccco1 + ammonia, N → urea, NC(N)=O + 2-methylfuran, Cc1ccco1
Broken: C-C in NC(=O)Cc1ccco1 72.3, N-H in ammonia, N 107.2
Formed: C-N in urea, NC(N)=O 96.9, C-H in 2-methylfuran, Cc1ccco1 87.0
ΔH = 179.5 - 183.9 = -4.4 kcal/mol

CC1(C2CC2)OCCO1 + hydrogen chloride, Cl → CC1(C2CC2Cl)OCCO1 + hydrogen, [H][H]
Broken: C-H in CC1(C2CC2)OCCO1 108.9, Cl-H in hydrogen chloride, Cl 103.0
Formed: C-Cl in CC1(C2CC2Cl)OCCO1 92.3, H-H in hydrogen, [H][H] 104.1
ΔH = 211.9 - 196.4 = 15.5 kcal/mol